Bonds broken and formed (computed, gas phase, 298.15 K, bond dissociation enthalpies in kJ/mol, ±2 kJ/mol):

COC(CC(C)C)OC + hydrogen bromide (Br) -> COC(CC(C)(C)Br)OC + hydrogen ([H][H]); broken C-H in COC(CC(C)C)OC 406, Br-H in hydrogen bromide (Br) 365; formed C-Br in COC(CC(C)(C)Br)OC 294, H-H in hydrogen ([H][H]) 435; ΔH 771 - 729 = 42 kJ/mol

COC(=O)CCC(=O)O + chlorine (ClCl) -> O=C(O)CCCl + COC(=O)Cl; broken C-C in COC(=O)CCC(=O)O 396, Cl-Cl in chlorine (ClCl) 242; formed C-Cl in O=C(O)CCCl 352, C-Cl in COC(=O)Cl 360; ΔH 638 - 712 = -74 kJ/mol

N#CCC1CCO1 + hydrogen bromide (Br) -> N#CCBr + C1COC1; broken C-C in N#CCC1CCO1 342, Br-H in hydrogen bromide (Br) 365; formed C-Br in N#CCBr 243, C-H in C1COC1 397; ΔH 707 - 640 = 67 kJ/mol